## Computed bond lengths and angles (gas phase, atoms numbered as in the SMILES, hydrogens last)

### C[Si](C)(C)[C@@H]1c2cnncc2C[C@@H]2CCCC[C@@H]21

bond: length (Å)
- C1-Si2: 1.873
- Si2-C3: 1.872
- Si2-C4: 1.869
- Si2-C5: 1.909
- C5-C6: 1.511
- C6:C7: 1.403
- C7:N8: 1.326
- N8:N9: 1.336
- N9:C10: 1.325
- C10:C11: 1.399
- C11-C12: 1.502
- C12-C13: 1.528
- C13-C14: 1.530
- C14-C15: 1.528
- C15-C16: 1.525
- C16-C17: 1.527
- C17-C18: 1.530
- C18-C5: 1.541
- C11:C6: 1.385
- C18-C13: 1.535

angle: value (degrees)
- C1-Si2-C3: 106.3
- C1-Si2-C4: 109.5
- C1-Si2-C5: 109.8
- C3-Si2-C4: 110.3
- C3-Si2-C5: 107.7
- C4-Si2-C5: 113.0
- Si2-C5-C6: 116.8
- Si2-C5-C18: 113.3
- C6-C5-C18: 111.2
- C5-C6-C7: 122.9
- C5-C6-C11: 122.0
- C7-C6-C11: 115.1
- C6-C7-N8: 125.6
- C7-N8-N9: 119.0

### C[Si](C)(C)[C@@H]1c2cnncc2C[C@@H]2CCCC[C@H]21

bond: length (Å)
- C1-Si2: 1.870
- Si2-C3: 1.868
- Si2-C4: 1.867
- Si2-C5: 1.906
- C5-C6: 1.498
- C6:C7: 1.401
- C7:N8: 1.327
- N8:N9: 1.336
- N9:C10: 1.328
- C10:C11: 1.396
- C11-C12: 1.498
- C12-C13: 1.525
- C13-C14: 1.524
- C14-C15: 1.525
- C15-C16: 1.525
- C16-C17: 1.525
- C17-C18: 1.527
- C18-C5: 1.552
- C11:C6: 1.385
- C18-C13: 1.530

angle: value (degrees)
- C1-Si2-C3: 110.0
- C1-Si2-C4: 109.0
- C1-Si2-C5: 109.1
- C3-Si2-C4: 109.7
- C3-Si2-C5: 108.2
- C4-Si2-C5: 111.0
- Si2-C5-C6: 109.0
- Si2-C5-C18: 109.5
- C6-C5-C18: 114.3
- C5-C6-C7: 122.0
- C5-C6-C11: 122.4
- C7-C6-C11: 115.6
- C6-C7-N8: 125.0
- C7-N8-N9: 119.1